Conformers (computed, isolated molecules, atoms numbered as in the SMILES, hydrogens last, machine-learned potential, ±0.4 kJ/mol)

NC[C@@H]1CCC[C@H]1OC(=O)c1cc(C#C[C@@H]2CCNCN2)ns1

conformer: shape, relative energy (kJ/mol)
1: H24-N1-C2-C3 54°; N1-C2-C3-C4 170°; C6-C7-O8-C9 -169°; C7-O8-C9-O10 0°; O8-C9-C11-C12 179°; C15 on C16 axial, 0.00
2: H24-N1-C2-C3 -159°; N1-C2-C3-C4 63°; C6-C7-O8-C9 -149°; C7-O8-C9-O10 0°; O8-C9-C11-C12 -178°; C15 on C16 axial; hydrogen bond N1-H···O10 2.24 Å, 1.17
3: H24-N1-C2-C3 55°; N1-C2-C3-C4 169°; C6-C7-O8-C9 -168°; C7-O8-C9-O10 1°; O8-C9-C11-C12 0°; C15 on C16 axial, 1.58
4: H24-N1-C2-C3 -58°; N1-C2-C3-C4 -69°; C6-C7-O8-C9 -166°; C7-O8-C9-O10 0°; O8-C9-C11-C12 -1°; C15 on C16 axial, 5.43
5: H24-N1-C2-C3 -174°; N1-C2-C3-C4 -64°; C6-C7-O8-C9 -147°; C7-O8-C9-O10 -1°; O8-C9-C11-C12 180°; C15 on C16 axial, 9.40

NC[C@@H]1CCC[C@H]1OC(=O)c1cc(C#C[C@H]2CCNCN2)ns1

1: H24-N1-C2-C3 70°; N1-C2-C3-C4 -170°; C6-C7-O8-C9 -164°; C7-O8-C9-O10 3°; O8-C9-C11-C12 178°; C15 on C16 equatorial, 0.00
2: H24-N1-C2-C3 -68°; N1-C2-C3-C4 -59°; C6-C7-O8-C9 -171°; C7-O8-C9-O10 0°; O8-C9-C11-C12 179°; C15 on C16 equatorial, 1.11
3: H24-N1-C2-C3 68°; N1-C2-C3-C4 -170°; C6-C7-O8-C9 -162°; C7-O8-C9-O10 2°; O8-C9-C11-C12 2°; C15 on C16 equatorial, 1.42
4: H24-N1-C2-C3 69°; N1-C2-C3-C4 -66°; C6-C7-O8-C9 -78°; C7-O8-C9-O10 0°; O8-C9-C11-C12 -1°; C15 on C16 axial, 4.26
5: H24-N1-C2-C3 70°; N1-C2-C3-C4 -64°; C6-C7-O8-C9 -145°; C7-O8-C9-O10 0°; O8-C9-C11-C12 180°; C15 on C16 equatorial, 8.19

NC[C@@H]1CCC[C@@H]2[C@H]1CCC[C@@H]2C(N)=O

1: H16-N1-C2-C3 -171°; N1-C2-C3-C4 -168°; C11-C12-C13-N14 -5°; C12-C13-N14-H36 179°; C2 on C3 axial; C12 on C7 equatorial; C9 on C8 axial; C6 on C7 axial; C3 on C8 equatorial; C13 on C12 equatorial, 0.00
2: H16-N1-C2-C3 -67°; N1-C2-C3-C4 -62°; C11-C12-C13-N14 165°; C12-C13-N14-H36 -177°; C2 on C3 axial; C12 on C7 equatorial; C9 on C8 axial; C6 on C7 axial; C3 on C8 equatorial; C13 on C12 equatorial, 0.64
3: H16-N1-C2-C3 -68°; N1-C2-C3-C4 -63°; C11-C12-C13-N14 -5°; C12-C13-N14-H36 1°; C2 on C3 axial; C12 on C7 equatorial; C9 on C8 axial; C6 on C7 axial; C3 on C8 equatorial; C13 on C12 equatorial, 0.77
4: H16-N1-C2-C3 67°; N1-C2-C3-C4 -171°; C11-C12-C13-N14 160°; C12-C13-N14-H36 -177°, 15.39
5: H16-N1-C2-C3 166°; N1-C2-C3-C4 65°; C11-C12-C13-N14 166°; C12-C13-N14-H36 -177°, 15.72

NC[C@@H]1CCC[C@@H]2[C@H]1CCC[C@H]2C(N)=O

1: H16-N1-C2-C3 51°; N1-C2-C3-C4 177°; C11-C12-C13-N14 -52°; C12-C13-N14-H36 -172°; C2 on C3 axial; C12 on C7 equatorial; C9 on C8 axial; C6 on C7 axial; C3 on C8 equatorial; C13 on C12 axial, 0.00
2: H16-N1-C2-C3 74°; N1-C2-C3-C4 -58°; C11-C12-C13-N14 62°; C12-C13-N14-H36 3°; C2 on C3 equatorial; C12 on C7 axial; C9 on C8 equatorial; C6 on C7 equatorial; C3 on C8 axial; C13 on C12 equatorial, 2.08
3: H16-N1-C2-C3 -58°; N1-C2-C3-C4 68°; C11-C12-C13-N14 63°; C12-C13-N14-H36 -3°; C2 on C3 equatorial; C12 on C7 axial; C9 on C8 equatorial; C6 on C7 equatorial; C3 on C8 axial; C13 on C12 equatorial, 2.14
4: H16-N1-C2-C3 -68°; N1-C2-C3-C4 -61°; C11-C12-C13-N14 -54°; C12-C13-N14-H36 -13°; C2 on C3 axial; C12 on C7 equatorial; C9 on C8 axial; C6 on C7 axial; C3 on C8 equatorial; C13 on C12 axial, 4.23
5: H16-N1-C2-C3 67°; N1-C2-C3-C4 -150°; C11-C12-C13-N14 59°; C12-C13-N14-H36 -5°; C2 on C3 equatorial; C12 on C7 axial; C9 on C8 equatorial; C6 on C7 equatorial; C3 on C8 axial; C13 on C12 equatorial, 4.43

NC[C@@H]1CCC[C@@H]2C[C@@H](C(=O)c3ccccc3)C[C@H]2C1

1: H21-N1-C2-C3 -175°; N1-C2-C3-C4 -168°; C8-C9-C10-O11 11°; C9-C10-C12-C13 3°, 0.00
2: H21-N1-C2-C3 -172°; N1-C2-C3-C4 -57°; C8-C9-C10-O11 10°; C9-C10-C12-C13 6°, 2.34
3: H21-N1-C2-C3 -56°; N1-C2-C3-C4 -55°; C8-C9-C10-O11 98°; C9-C10-C12-C13 5°, 2.67
4: H21-N1-C2-C3 -74°; N1-C2-C3-C4 70°; C8-C9-C10-O11 8°; C9-C10-C12-C13 6°, 2.96
5: H21-N1-C2-C3 74°; N1-C2-C3-C4 59°; C8-C9-C10-O11 101°; C9-C10-C12-C13 176°, 6.38

NC[C@@H]1CCC[C@@H]2C[C@@H](N)[C@@H]2CC1

1: H14-N1-C2-C3 -69°; N1-C2-C3-C4 -63°; C8-C9-N10-H29 178°, 0.00
2: H14-N1-C2-C3 59°; N1-C2-C3-C4 -65°; C8-C9-N10-H29 180°, 1.44
3: H14-N1-C2-C3 74°; N1-C2-C3-C4 61°; C8-C9-N10-H29 179°, 3.49
4: H14-N1-C2-C3 -68°; N1-C2-C3-C4 -63°; C8-C9-N10-H29 -70°, 3.63
5: H14-N1-C2-C3 55°; N1-C2-C3-C4 -176°; C8-C9-N10-H29 -69°, 5.61